Geometry of O=C(O)C1=C[C@H]1CCl, C5H5ClO2 (computed, gas phase, Å, at the energy minimum)

13
O=C(O)C1=C[C@H]1CCl
C 0.162 -0.562 -0.344
O 0.327 -2.871 -0.131
C 0.126 0.930 -0.459
H 0.814 -3.557 0.343
C -0.442 1.755 0.658
Cl -1.317 3.180 0.011
H -1.527 -0.249 -1.863
H -1.157 1.183 1.243
C -0.731 -0.092 -1.160
H 0.899 1.430 -1.033
C 0.818 -1.695 0.302
O 1.691 -1.596 1.124
H 0.336 2.143 1.309

Rotational constants (GHz): 5.387, 0.700, 0.643